Calculated enthalpies of isomers (gas phase, 298.15 K)

C13H13F3 (±0.3 kcal/mol)

isomer: enthalpy above the lowest of these (kcal/mol)
- C=CC/C=C(/C)c1ccc(C(F)(F)F)cc1: 0.0
- C=CC/C=C(\C)c1ccc(C(F)(F)F)cc1: 0.6

C13H12ClF3O (±0.8 kcal/mol)

- FC(F)(F)O[C@@H]1CCC=C[C@H]1c1ccc(Cl)cc1: 0.0
- C=C[C@@H](O/C=C\CCl)c1ccc(C(F)(F)F)cc1: 31.0

C14H14S (±0.7 kcal/mol)

- c1ccc2c3c(ccc2c1)SCCCC3: 0.0
- CSc1cccc(-c2ccc(C)cc2)c1: 4.4
- C/C(=C\c1cccs1)c1ccc(C)cc1: 18.4
- CSc1ccc2cccc(C3CC3)c2c1: 22.0
- CSc1cccc2ccc(C3CC3)cc12: 22.5
- C=CCCc1cccc(-c2cccs2)c1: 23.5
- c1cc(CC2CC2)cc(-c2cccs2)c1: 29.6
- c1ccc(Cc2cscc2C2CC2)cc1: 30.3

C10H17NOSi (±0.6 kcal/mol)

- C[Si](C)(C)Cc1c(N)cccc1O: 0.0
- C=C[C@@H](OC/C=C/C#N)[Si](C)(C)C: 54.0

C9H8N2 (±0.2 kcal/mol)

- C/N=C/c1ccc(C#N)cc1: 0.0
- C/N=C\c1ccc(C#N)cc1: 6.5

C6H9NOS (±0.4 kcal/mol)

- CCCC(=O)SCC#N: 0.0
- CCOC(=S)CCC#N: 8.9
- C#CCSC(=O)CCN: 37.6
- C#CCC(=O)SCCN: 37.9
- CC#CCOC(=S)CN: 48.6

C12H20N6O5 (±0.3 kcal/mol)

- CC(=O)N[C@@H]1[C@@H]([N+](=O)[O-])[C@H](/C=N/O)C[C@H]1NC(=O)N[C@H]1CCN1: 0.0
- CC(=O)N[C@@H]1[C@@H]([N+](=O)[O-])[C@H](/C=N\O)C[C@H]1NC(=O)N[C@H]1CCN1: 0.3
- CC(=O)N[C@@H]1[C@@H]([N+](=O)[O-])[C@@H](/C=N\O)C[C@H]1NC(=O)N[C@@H]1CCN1: 0.4
- CC(=O)N[C@@H]1[C@@H]([N+](=O)[O-])[C@@H](/C=N\O)C[C@@H]1NC(=O)N[C@@H]1CCN1: 1.8

C6H7NO (±0.18 kcal/mol)

- C#C/C=C/C=N/CO: 0.0
- C#C/C=C\C=N\CO: 0.1